Computed effects of one substituent (gas phase, 298.15 K, ±0.5 kcal/mol):

Bond dissociation enthalpy

substituent,molecule,product,bond dissociation enthalpy (kcal/mol)
azidocarbonyl,CC(=O)c1cccnc1C(=O)N=[N+]=[N-],CC(=O)c1cc[c]nc1C(=O)N=[N+]=[N-] + [H],108.0
nitro,CC(=O)c1cccnc1[N+](=O)[O-],CC(=O)c1cc[c]nc1[N+](=O)[O-] + [H],109.6
dimethylphosphoryl,CC(=O)c1cccnc1P(C)(C)=O,CC(=O)c1cc[c]nc1P(C)(C)=O + [H],107.9
hydroxymethyl,CC(=O)c1cccnc1CO,CC(=O)c1cc[c]nc1CO + [H],108.1
H,CC(=O)c1cccnc1,CC(=O)c1cc[c]nc1 + [H],107.6
aminomethyl,CC(=O)c1cccnc1CN,CC(=O)c1cc[c]nc1CN + [H],107.1
fluoro,CC(=O)c1cccnc1F,CC(=O)c1cc[c]nc1F + [H],108.9
acetoxy,CC(=O)Oc1ncccc1C(C)=O,CC(=O)Oc1n[c]ccc1C(C)=O + [H],108.4
vinyl,C=Cc1ncccc1C(C)=O,C=Cc1n[c]ccc1C(C)=O + [H],106.5
4-chlorophenyl,CC(=O)c1cccnc1-c1ccc(Cl)cc1,CC(=O)c1cc[c]nc1-c1ccc(Cl)cc1 + [H],107.3
peroxycarboxy,CC(=O)c1cccnc1C(=O)OO,CC(=O)c1cc[c]nc1C(=O)OO + [H],108.3
acetyl,CC(=O)c1cccnc1C(C)=O,CC(=O)c1cc[c]nc1C(C)=O + [H],107.9

substituent,molecule,product,bond dissociation enthalpy (kcal/mol)
mercapto,COP(=O)(OC)C(C)CS,[CH2]C(CS)P(=O)(OC)OC + [H],101.6
methyl,CCC(C)P(=O)(OC)OC,[CH2]C(CC)P(=O)(OC)OC + [H],100.4
H,COP(=O)(OC)C(C)C,[CH2]C(C)P(=O)(OC)OC + [H],101.0
nitro,COP(=O)(OC)C(C)C[N+](=O)[O-],[CH2]C(C[N+](=O)[O-])P(=O)(OC)OC + [H],102.0
hydroxy,COP(=O)(OC)C(C)CO,[CH2]C(CO)P(=O)(OC)OC + [H],102.0
carbamoyl,COP(=O)(OC)C(C)CC(N)=O,[CH2]C(CC(N)=O)P(=O)(OC)OC + [H],101.9
acetamido,COP(=O)(OC)C(C)CNC(C)=O,[CH2]C(CNC(C)=O)P(=O)(OC)OC + [H],101.9
ethynyl,C#CCC(C)P(=O)(OC)OC,C#CCC([CH2])P(=O)(OC)OC + [H],101.6

Proton affinity

substituent,molecule,product,proton affinity (kcal/mol)
ethynyl,C#CC(CO)CC(C)C,C#CC(C[OH2+])CC(C)C,191.4
mercapto,CC(C)CC(S)CO,CC(C)CC(S)C[OH2+],194.1
2-hydroxyethyl,CC(C)CC(CO)CCO,CC(C)CC(C[OH2+])CCO,213.5
4-fluorophenyl,CC(C)CC(CO)c1ccc(F)cc1,CC(C)CC(C[OH2+])c1ccc(F)cc1,194.3
hydroxy,CC(C)CC(O)CO,CC(C)CC(O)C[OH2+],195.8
tert-butyl,CC(C)CC(CO)C(C)(C)C,CC(C)CC(C[OH2+])C(C)(C)C,195.8
4-aminophenyl,CC(C)CC(CO)c1ccc(N)cc1,CC(C)CC(C[OH2+])c1ccc(N)cc1,201.3
H,CC(C)CCCO,CC(C)CCC[OH2+],191.2